Computed bond strengths (gas phase, 298.15 K, ±0.5 kcal/mol)

Clc1ccc(C2C=COC=C2)cc1

{"bond": "C-Cl", "radicals_formed": "[Cl] + [c]1ccc(C2C=COC=C2)cc1", "bond_dissociation_enthalpy_kcal_per_mol": 97.2}
{"bond": "C-C", "radicals_formed": "Clc1cc[c]cc1 + [CH]1C=COC=C1", "bond_dissociation_enthalpy_kcal_per_mol": 78.2}
{"bond": "C-H", "radicals_formed": "Clc1[c]cc(C2C=COC=C2)cc1 + [H]", "bond_dissociation_enthalpy_kcal_per_mol": 114.1}
{"bond": "C-H", "radicals_formed": "Clc1c[c]c(C2C=COC=C2)cc1 + [H]", "bond_dissociation_enthalpy_kcal_per_mol": 112.8}
{"bond": "C-H", "radicals_formed": "Clc1ccc([C]2C=COC=C2)cc1 + [H]", "bond_dissociation_enthalpy_kcal_per_mol": 68.8}
{"bond": "C-H", "radicals_formed": "Clc1ccc(C2[C]=COC=C2)cc1 + [H]", "bond_dissociation_enthalpy_kcal_per_mol": 113.7}
{"bond": "C-H", "radicals_formed": "Clc1ccc(C2C=[C]OC=C2)cc1 + [H]", "bond_dissociation_enthalpy_kcal_per_mol": 113.6}

FC(F)(F)C1C=COC=C1

{"bond": "C-F", "radicals_formed": "[F] + F[C](F)C1C=COC=C1", "bond_dissociation_enthalpy_kcal_per_mol": 128.0}
{"bond": "C-C", "radicals_formed": "F[C](F)F + [CH]1C=COC=C1", "bond_dissociation_enthalpy_kcal_per_mol": 74.8}
{"bond": "C-H", "radicals_formed": "FC(F)(F)[C]1C=COC=C1 + [H]", "bond_dissociation_enthalpy_kcal_per_mol": 75.6}
{"bond": "C-H", "radicals_formed": "FC(F)(F)C1[C]=COC=C1 + [H]", "bond_dissociation_enthalpy_kcal_per_mol": 114.7}
{"bond": "C-H", "radicals_formed": "FC(F)(F)C1C=[C]OC=C1 + [H]", "bond_dissociation_enthalpy_kcal_per_mol": 114.2}

FC(F)(F)OC1C=COC=C1

{"bond": "C-F", "radicals_formed": "[F] + F[C](F)OC1C=COC=C1", "bond_dissociation_enthalpy_kcal_per_mol": 127.9}
{"bond": "C-O", "radicals_formed": "F[C](F)F + [O]C1C=COC=C1", "bond_dissociation_enthalpy_kcal_per_mol": 106.0}
{"bond": "C-O", "radicals_formed": "[O]C(F)(F)F + [CH]1C=COC=C1", "bond_dissociation_enthalpy_kcal_per_mol": 75.7}
{"bond": "C-H", "radicals_formed": "FC(F)(F)O[C]1C=COC=C1 + [H]", "bond_dissociation_enthalpy_kcal_per_mol": 79.6}
{"bond": "C-H", "radicals_formed": "FC(F)(F)OC1[C]=COC=C1 + [H]", "bond_dissociation_enthalpy_kcal_per_mol": 115.3}
{"bond": "C-H", "radicals_formed": "FC(F)(F)OC1C=[C]OC=C1 + [H]", "bond_dissociation_enthalpy_kcal_per_mol": 114.3}